Bond strengths, calculated (isolated molecules, 298.15 K, some bonds left out, ±0.02 eV)

**C=CCCCC(=O)OO**

bond	radicals formed	bond dissociation enthalpy (eV)
C-C	vinyl radical ([CH]=C) + [CH2]CCC(=O)OO	4.394
C-C	allyl radical ([CH2]C=C) + [CH2]CC(=O)OO	3.294
C-C	[CH2]CC=C + [CH2]C(=O)OO	3.779
C-O	C=CCCC[C]=O + [O]O	3.599
O-O	C=CCCCC([O])=O + hydroxyl radical ([OH])	2.000
C-H	[CH]=CCCCC(=O)OO + hydrogen atom ([H])	4.839
C-H	C=[C]CCCC(=O)OO + hydrogen atom ([H])	4.678
C-H	C=C[CH]CCC(=O)OO + hydrogen atom ([H])	3.732
C-H	C=CC[CH]CC(=O)OO + hydrogen atom ([H])	4.358
C-H	C=CCC[CH]C(=O)OO + hydrogen atom ([H])	4.105
O-H	C=CCCCC(=O)O[O] + hydrogen atom ([H])	4.216

**CC=CN=[N+]=[N-]**

bond	radicals formed	bond dissociation enthalpy (eV)
C-C	methyl radical ([CH3]) + [CH]=CN=[N+]=[N-]	4.493
C-N	[CH]=CC + [N]=[N+]=[N-]	3.757
C-H	[CH2]C=CN=[N+]=[N-] + hydrogen atom ([H])	3.667
C-H	C[C]=CN=[N+]=[N-] + hydrogen atom ([H])	4.814
C-H	CC=[C]N=[N+]=[N-] + hydrogen atom ([H])	4.718

**COC=CCCl**

bond	radicals formed	bond dissociation enthalpy (eV)
C-O	methyl radical ([CH3]) + [O]C=CCCl	2.719
C-O	methoxy radical (C[O]) + [CH]=CCCl	4.411
C-C	[CH]=COC + [CH2]Cl	4.361
C-Cl	[CH2]C=COC + chlorine atom ([Cl])	3.024
C-H	[CH2]OC=CCCl + hydrogen atom ([H])	4.282
C-H	CO[C]=CCCl + hydrogen atom ([H])	4.769
C-H	COC=[C]CCl + hydrogen atom ([H])	4.827
C-H	COC=C[CH]Cl + hydrogen atom ([H])	3.680

**C=C(C)Cc1cccc(CF)c1**

bond	radicals formed	bond dissociation enthalpy (eV)
C-C	C=[C]Cc1cccc(CF)c1 + methyl radical ([CH3])	4.326
C-C	C=[C]C + [CH2]c1cccc(CF)c1	3.761
C-C	[CH2]C(=C)C + FCc1c[c]ccc1	3.912
C-C	C=C(C)Cc1c[c]ccc1 + [CH2]F	4.472
C-F	[CH2]c1cccc(CC(=C)C)c1 + fluorine atom ([F])	4.285
C-H	[CH]=C(C)Cc1cccc(CF)c1 + hydrogen atom ([H])	4.861
C-H	[CH2]C(=C)Cc1cccc(CF)c1 + hydrogen atom ([H])	3.880
C-H	C=C(C)[CH]c1cccc(CF)c1 + hydrogen atom ([H])	3.570
C-H	C=C(C)Cc1[c]ccc(CF)c1 + hydrogen atom ([H])	4.900
C-H	C=C(C)Cc1c[c]cc(CF)c1 + hydrogen atom ([H])	4.881
C-H	C=C(C)Cc1cc[c]c(CF)c1 + hydrogen atom ([H])	4.893
C-H	C=C(C)Cc1cccc([CH]F)c1 + hydrogen atom ([H])	3.774
C-H	C=C(C)Cc1[c]c(CF)ccc1 + hydrogen atom ([H])	4.880

**OCCC(=S)COC(F)(F)F**

bond	radicals formed	bond dissociation enthalpy (eV)
C-O	hydroxyl radical ([OH]) + [CH2]CC(=S)COC(F)(F)F	4.096
C-C	[CH2]O + [CH2]C(=S)COC(F)(F)F	2.927
C-C	[CH2]CO + FC(F)(F)OC[C]=S	3.693
C-C	OCC[C]=S + [CH2]OC(F)(F)F	3.525
C-O	[CH2]C(=S)CCO + [O]C(F)(F)F	3.381
C-O	[O]CC(=S)CCO + F[C](F)F	4.443
C-F	OCCC(=S)CO[C](F)F + fluorine atom ([F])	5.551
O-H	[O]CCC(=S)COC(F)(F)F + hydrogen atom ([H])	4.591
C-H	O[CH]CC(=S)COC(F)(F)F + hydrogen atom ([H])	4.021
C-H	OC[CH]C(=S)COC(F)(F)F + hydrogen atom ([H])	3.602
C-H	OCCC(=S)[CH]OC(F)(F)F + hydrogen atom ([H])	3.372

**O=P(O)(O)OCCO**

bond	radicals formed	bond dissociation enthalpy (eV)
O-P	O=[P](O)OCCO + hydroxyl radical ([OH])	5.467
O-P	O=[P](O)O + [O]CCO	5.049
C-O	[O]P(=O)(O)O + [CH2]CO	4.248
C-C	[CH2]OP(=O)(O)O + [CH2]O	3.991
C-O	[CH2]COP(=O)(O)O + hydroxyl radical ([OH])	4.313
O-H	[O]P(=O)(O)OCCO + hydrogen atom ([H])	5.118
C-H	O=P(O)(O)O[CH]CO + hydrogen atom ([H])	4.322
C-H	O=P(O)(O)OC[CH]O + hydrogen atom ([H])	4.049
O-H	[O]CCOP(=O)(O)O + hydrogen atom ([H])	4.719

**Clc1ccc(-n2ccnn2)cc1**

bond	radicals formed	bond dissociation enthalpy (eV)
C-Cl	chlorine atom ([Cl]) + [c]1ccc(-n2ccnn2)cc1	4.209
C-N	Clc1cc[c]cc1 + C1=CN=N[N]1	4.717
C-H	Clc1[c]cc(-n2ccnn2)cc1 + hydrogen atom ([H])	4.983
C-H	Clc1c[c]c(-n2ccnn2)cc1 + hydrogen atom ([H])	5.003
C-H	Clc1ccc(-n2[c]cnn2)cc1 + hydrogen atom ([H])	5.222
C-H	Clc1ccc(-n2c[c]nn2)cc1 + hydrogen atom ([H])	5.184

**CC(=O)NCC(=O)NCCO**

bond	radicals formed	bond dissociation enthalpy (eV)
C-C	methyl radical ([CH3]) + O=[C]NCC(=O)NCCO	3.968
C-N	acetyl radical (C[C]=O) + [NH]CC(=O)NCCO	4.182
C-N	CC([NH])=O + [CH2]C(=O)NCCO	4.112
C-C	[CH2]NC(C)=O + O=[C]NCCO	3.683
C-N	CC(=O)NC[C]=O + [NH]CCO	4.374
C-N	CC(=O)NCC([NH])=O + [CH2]CO	4.372
C-C	[CH2]NC(=O)CNC(C)=O + [CH2]O	3.571
C-O	[CH2]CNC(=O)CNC(C)=O + hydroxyl radical ([OH])	4.234
C-H	[CH2]C(=O)NCC(=O)NCCO + hydrogen atom ([H])	4.291
N-H	CC(=O)[N]CC(=O)NCCO + hydrogen atom ([H])	4.724
C-H	CC(=O)N[CH]C(=O)NCCO + hydrogen atom ([H])	3.780
N-H	CC(=O)NCC(=O)[N]CCO + hydrogen atom ([H])	4.680
C-H	CC(=O)NCC(=O)N[CH]CO + hydrogen atom ([H])	4.141
C-H	CC(=O)NCC(=O)NC[CH]O + hydrogen atom ([H])	4.046
O-H	CC(=O)NCC(=O)NCC[O] + hydrogen atom ([H])	4.665